Geometry and vibrations, calculated (gas phase, Å, at the energy minimum):

F[C@@H]1C=C[C@@H](c2ccco2)C=C1, C10H9FO

Frequencies (harmonic, cm-1): 34, 48, 99, 134, 266, 271, 369, 385, 466, 477, 573, 602, 611, 693, 718, 749, 764, 820, 842, 878, 886, 904, 932, 944, 974, 988, 1002, 1030, 1034, 1041, 1103, 1129, 1180, 1182, 1213, 1221, 1265, 1302, 1342, 1344, 1381, 1423, 1427, 1445, 1548, 1635, 1691, 1734, 3023, 3040, 3168, 3169, 3190, 3192, 3256, 3268, 3293
Zero-point energy: 4.507 eV
Entropy at 298.15 K (vibrations below 60 cm^-1 counted as 60): 411.3 J/(mol K)
Rotational constants (GHz): 2.745, 0.510, 0.508

21
C10H9FO
F -1.144 -2.489 -2.937
C -0.299 -1.707 -2.132
C -0.353 -2.232 -0.739
C -0.613 -1.464 0.317
C -0.892 0.009 0.224
C 0.111 0.799 1.002
C 0.013 1.617 2.081
C 1.342 2.077 2.361
C 2.138 1.501 1.430
O 1.407 0.717 0.592
C -0.977 0.489 -1.196
C -0.717 -0.281 -2.251
H 0.701 -1.846 -2.552
H -0.159 -3.289 -0.618
H -0.618 -1.892 1.311
H -1.852 0.208 0.711
H -0.892 1.860 2.609
H 1.656 2.742 3.145
H 3.193 1.541 1.234
H -1.253 1.526 -1.338
H -0.793 0.113 -3.255

F[C@@H]1C=C[C@H](c2cccs2)C=C1, C10H9FS

Frequencies (harmonic, cm-1): 23, 34, 108, 132, 272, 280, 302, 318, 463, 504, 538, 547, 572, 611, 654, 705, 712, 747, 754, 801, 841, 875, 913, 924, 930, 962, 997, 1004, 1032, 1037, 1060, 1099, 1124, 1181, 1190, 1218, 1222, 1298, 1337, 1347, 1382, 1396, 1429, 1446, 1481, 1576, 1688, 1732, 3008, 3038, 3168, 3169, 3189, 3191, 3205, 3224, 3254
Zero-point energy: 4.417 eV
Entropy at 298.15 K (vibrations below 60 cm^-1 counted as 60): 419.4 J/(mol K)
Rotational constants (GHz): 1.977, 0.496, 0.465

21
C10H9FS
F -2.510 -2.579 0.913
C -1.579 -2.469 -0.133
C -0.210 -2.431 0.454
C 0.664 -1.458 0.200
C 0.369 -0.280 -0.684
C 0.675 1.014 0.023
C 1.598 1.963 -0.320
C 1.620 3.067 0.577
C 0.710 2.931 1.584
S -0.173 1.470 1.450
C -1.042 -0.291 -1.197
C -1.916 -1.264 -0.942
H -1.714 -3.377 -0.726
H 0.052 -3.248 1.113
H 1.647 -1.481 0.653
H 1.050 -0.312 -1.542
H 2.236 1.870 -1.187
H 2.278 3.916 0.479
H 0.513 3.608 2.398
H -1.341 0.563 -1.791
H -2.927 -1.211 -1.323

F[C@@H]1C=C[C@@H](c2cccs2)C=C1, C10H9FS

Frequencies (harmonic, cm-1): 21, 37, 98, 124, 247, 255, 351, 354, 459, 463, 533, 571, 572, 604, 660, 703, 711, 754, 763, 809, 842, 875, 902, 914, 931, 968, 989, 1004, 1033, 1036, 1060, 1099, 1129, 1180, 1190, 1219, 1222, 1299, 1341, 1346, 1384, 1396, 1430, 1446, 1481, 1576, 1689, 1731, 3008, 3042, 3167, 3168, 3189, 3191, 3206, 3224, 3254
Zero-point energy: 4.417 eV
Entropy at 298.15 K (vibrations below 60 cm^-1 counted as 60): 420.6 J/(mol K)
Rotational constants (GHz): 2.357, 0.448, 0.438

21
C10H9FS
F 4.074 -0.227 0.455
C 2.777 0.230 0.749
C 1.953 -0.933 1.184
C 0.812 -1.278 0.591
C 0.226 -0.547 -0.582
C -1.177 -0.078 -0.295
C -2.333 -0.453 -0.921
C -3.486 0.192 -0.393
C -3.179 1.045 0.626
S -1.497 1.070 0.948
C 1.098 0.583 -1.045
C 2.239 0.929 -0.452
H 2.908 0.934 1.574
H 2.328 -1.498 2.027
H 0.243 -2.123 0.960
H 0.129 -1.259 -1.409
H -2.352 -1.166 -1.732
H -4.490 0.029 -0.752
H -3.849 1.659 1.204
H 0.746 1.137 -1.906
H 2.829 1.754 -0.831

FC[C@@H]1C=C[C@@H](Cc2ccccc2)C=C1, C14H15F

Frequencies (harmonic, cm-1): 23, 36, 49, 86, 108, 151, 176, 232, 299, 344, 374, 392, 411, 460, 488, 544, 582, 589, 629, 636, 712, 735, 755, 766, 820, 844, 846, 860, 929, 936, 970, 987, 996, 1004, 1006, 1013, 1019, 1046, 1051, 1058, 1079, 1101, 1123, 1130, 1170, 1185, 1190, 1199, 1224, 1234, 1260, 1291, 1305, 1326, 1344, 1366, 1367, 1391, 1413, 1426, 1452, 1486, 1493, 1516, 1533, 1632, 1654, 1685, 1733, 2990, 3003, 3034, 3052, 3086, 3113, 3147, 3149, 3165, 3171, 3172, 3182, 3185, 3194, 3207
Zero-point energy: 6.889 eV
Entropy at 298.15 K (vibrations below 60 cm^-1 counted as 60): 479.4 J/(mol K)
Rotational constants (GHz): 1.919, 0.241, 0.230

30
C14H15F
F 4.346 -2.401 2.180
C 2.962 -2.434 2.075
C 2.524 -1.767 0.779
C 2.940 -0.328 0.752
C 2.083 0.684 0.611
C 0.606 0.520 0.424
C 0.157 1.191 -0.893
C -1.337 1.222 -1.055
C -1.991 0.338 -1.911
C -3.378 0.352 -2.028
C -4.132 1.252 -1.284
C -3.490 2.141 -0.426
C -2.105 2.124 -0.316
C 0.191 -0.919 0.471
C 1.043 -1.935 0.613
H 2.550 -1.910 2.938
H 2.654 -3.479 2.099
H 3.039 -2.304 -0.026
H 3.996 -0.126 0.875
H 2.460 1.700 0.611
H 0.090 1.053 1.233
H 0.616 0.659 -1.728
H 0.547 2.212 -0.904
H -1.409 -0.367 -2.491
H -3.868 -0.339 -2.699
H -5.208 1.266 -1.375
H -4.067 2.849 0.151
H -1.612 2.823 0.348
H -0.866 -1.125 0.358
H 0.662 -2.950 0.621

FC[C@@H]1C=C[C@H](Cl)C=C1, C7H8ClF

Frequencies (harmonic, cm-1): 34, 114, 173, 203, 250, 315, 391, 483, 511, 574, 582, 693, 756, 822, 848, 918, 952, 999, 1004, 1009, 1055, 1070, 1119, 1134, 1189, 1218, 1234, 1258, 1303, 1364, 1387, 1414, 1429, 1448, 1518, 1686, 1731, 3012, 3056, 3085, 3117, 3162, 3178, 3192, 3197
Zero-point energy: 3.669 eV
Entropy at 298.15 K (vibrations below 60 cm^-1 counted as 60): 381.4 J/(mol K)
Rotational constants (GHz): 2.818, 0.749, 0.706

17
C7H8ClF
F -2.202 1.197 1.860
C -1.129 0.321 1.787
C -0.993 -0.203 0.363
C 0.055 -1.272 0.328
C 1.146 -1.215 -0.434
C 1.433 -0.076 -1.348
Cl 3.015 0.679 -0.853
C 0.381 0.977 -1.353
C -0.709 0.916 -0.589
H -1.320 -0.494 2.485
H -0.233 0.862 2.088
H -1.962 -0.648 0.110
H -0.099 -2.132 0.968
H 1.874 -2.014 -0.413
H 1.638 -0.429 -2.357
H 0.543 1.818 -2.013
H -1.439 1.714 -0.630

FC[C@@H]1C=C[C@@H](Cl)C=C1, C7H8ClF

Frequencies (harmonic, cm-1): 41, 110, 150, 178, 269, 365, 391, 442, 500, 578, 608, 687, 762, 826, 842, 918, 951, 993, 1005, 1011, 1054, 1070, 1122, 1137, 1188, 1218, 1234, 1259, 1301, 1362, 1386, 1413, 1428, 1448, 1518, 1685, 1730, 3009, 3054, 3084, 3114, 3159, 3177, 3190, 3196
Zero-point energy: 3.667 eV
Entropy at 298.15 K (vibrations below 60 cm^-1 counted as 60): 382.3 J/(mol K)
Rotational constants (GHz): 3.888, 0.684, 0.616

17
C7H8ClF
F 0.431 1.502 2.737
C 0.781 1.485 1.396
C 0.626 0.077 0.840
C 1.165 0.034 -0.556
C 0.453 -0.353 -1.614
C -0.962 -0.804 -1.514
Cl -1.069 -2.511 -2.141
C -1.513 -0.765 -0.132
C -0.797 -0.376 0.924
H 1.815 1.822 1.319
H 0.127 2.182 0.870
H 1.241 -0.571 1.475
H 2.194 0.343 -0.695
H 0.899 -0.371 -2.599
H -1.597 -0.250 -2.203
H -2.541 -1.080 -0.013
H -1.254 -0.363 1.905